# Bonds broken and formed, calculated (isolated molecules, 298.15 K, bond dissociation enthalpies in kJ/mol, ±2 kJ/mol)

CC(C)Oc1cccs1 + hydrogen ([H][H]) → 2-propanol (CC(C)O) + thiophene (c1ccsc1)
Broken: O-C in CC(C)Oc1cccs1 432.6, H-H in hydrogen ([H][H]) 435.4
Formed: O-H in 2-propanol (CC(C)O) 444.4, C-H in thiophene (c1ccsc1) 493.2
ΔH = 868.0 - 937.6 = -69.6 kJ/mol

CCC(Br)S(C)=O + hydrogen bromide (Br) → bromine (BrBr) + CCCS(C)=O
Broken: Br-C in CCC(Br)S(C)=O 287.8, Br-H in hydrogen bromide (Br) 364.7
Formed: Br-Br in bromine (BrBr) 192.5, C-H in CCCS(C)=O 411.9
ΔH = 652.5 - 604.4 = 48.1 kJ/mol

CS(=O)CCCCO + ammonia (N) → CS(=O)CC(N)CCO + hydrogen ([H][H])
Broken: C-H in CS(=O)CCCCO 400.2, N-H in ammonia (N) 448.6
Formed: C-N in CS(=O)CC(N)CCO 348.6, H-H in hydrogen ([H][H]) 435.4
ΔH = 848.8 - 784.0 = 64.8 kJ/mol

C=C(C)CCN=[N+]=[N-] + ammonia (N) → methylamine (CN) + C=CCCN=[N+]=[N-]
Broken: C-C in C=C(C)CCN=[N+]=[N-] 416.9, N-H in ammonia (N) 448.6
Formed: C-N in methylamine (CN) 352.4, C-H in C=CCCN=[N+]=[N-] 452.1
ΔH = 865.5 - 804.5 = 61.0 kJ/mol

CC(C=O)CS + water (O) → O=CC(CO)CS + hydrogen ([H][H])
Broken: C-H in CC(C=O)CS 425.2, O-H in water (O) 496.4
Formed: C-O in O=CC(CO)CS 394.6, H-H in hydrogen ([H][H]) 435.4
ΔH = 921.6 - 830.0 = 91.6 kJ/mol